Conformers of COC(=O)/C=C(/C)[C@H]1CO1 (computed, isolated molecules, atoms numbered as in the SMILES, hydrogens last, machine-learned potential, ±0.4 kJ/mol)

conformer: shape | relative energy (kJ/mol)
1: C1-O2-C3-O4 0°; O2-C3-C5-C6 175°; C5-C6-C8-C9 125° | 0.0
2: C1-O2-C3-O4 0°; O2-C3-C5-C6 -6°; C5-C6-C8-C9 124° | 8.5
3: C1-O2-C3-O4 -8°; O2-C3-C5-C6 -50°; C5-C6-C8-C9 -99° | 19.2
4: C1-O2-C3-O4 2°; O2-C3-C5-C6 152°; C5-C6-C8-C9 -117° | 21.4